Computed proton affinities (isolated molecules, 298.15 K, from a machine-learned potential, ±2 kJ/mol):

CC(=O)C(N)C(=O)OCC(C)C

ion formed	atom	proton affinity (kJ/mol)
CC(=O)C([NH3+])C(=O)OCC(C)C	N	934

CC(=O)C(N)C(=O)OCC(F)(F)F

ion formed	atom	proton affinity (kJ/mol)
CC(=O)C([NH3+])C(=O)OCC(F)(F)F	N	907

CC(=O)C(N)C(=O)OCC1CC1

ion formed	atom	proton affinity (kJ/mol)
CC(=O)C([NH3+])C(=O)OCC1CC1	N	938

CC(=O)C(N)C(=O)OCC=O

ion formed	atom	proton affinity (kJ/mol)
CC(=O)C([NH3+])C(=O)OCC=O	N	929

CC(=O)C(N)C(=O)OCCN

ion formed	atom	proton affinity (kJ/mol)
CC(=O)C(N)C(=O)OCC[NH3+]	N	974
CC(=O)C([NH3+])C(=O)OCCN	N	953
CC(=[OH+])C(N)C(=O)OCCN	O	889

CC(=O)C(N)C(=O)OCF

ion formed	atom	proton affinity (kJ/mol)
CC(=O)C([NH3+])C(=O)OCF	N	912